Deprotonation enthalpies of C=COCC=CS(C)=O (calculated, gas phase, 298.15 K, ±2 kJ/mol):

| ion formed | atom | deprotonation enthalpy (kJ/mol) |
| --- | --- | --- |
| C=COCC=CS([CH2-])=O | C | 1551 |